## Reaction thermochemistry (computed, gas phase, 298.15 K, ±3 kJ/mol)

| reaction | heat of reaction (kJ/mol) | Gibbs energy of reaction (kJ/mol) |
| --- | --- | --- |
| C#CC1CC([N+](=O)[O-])CCC1=O + methylamine, CN ⇌ C#CC1CC([N+](=O)[O-])CCC1=NC + water, O | -8 | -4 |
| C#CC1CCC(=O)C(C#C)C1 + methanol, CO ⇌ C#CC1CCC(O)(OC)C(C#C)C1 | -54 | 2 |
| C#CC1CCC(=O)C(C#N)C1 + methanol, CO ⇌ C#CC1CCC(O)(OC)C(C#N)C1 | -59 | -1 |
| C#CC1CCC(=O)C(C(=O)OC)C1 + hydroxylamine, NO ⇌ C#CC1CCC(=NO)C(C(=O)OC)C1 + water, O | -45 | -38 |
| C#CC1CCC(=O)C(C(C)(C)C)C1 + hydrogen, [H][H] ⇌ C=CC1CCC(=O)C(C(C)(C)C)C1 | -168 | -132 |
| C#CC1CCC(=O)C(C(C)=O)C1 + methanol, CO ⇌ C#CC1CCC(O)(OC)C(C(C)=O)C1 | -59 | -1 |
| C#CC1CCC(=O)C(C(C)C)C1 + chlorine, ClCl ⇌ C#CC1CC(Cl)C(=O)C(C(C)C)C1 + hydrogen chloride, Cl | -115 | -113 |
| C#CC1CCC(=O)C(C(N)=O)C1 + methylamine, CN ⇌ C#CC1CCC(=NC)C(C(N)=O)C1 + water, O | -2 | 3 |
| C#CC1CCC(=O)C(C)C1 + chlorine, ClCl ⇌ C#CC1CCC(=O)C(C)C1Cl + hydrogen chloride, Cl | -125 | -122 |
| C#CC1CCC(=O)C(C=C)C1 + water, O ⇌ C#CC1CCC(=O)C(C(C)O)C1 | -61 | -10 |
| C#CC1CCC(=O)C(CN)C1 + hydrogen, [H][H] ⇌ C=CC1CCC(=O)C(CN)C1 | -168 | -132 |
| C#CC1CCC(=O)C(CO)C1 + methane, C ⇌ C#CC1CCC(=O)C(C)C1 + methanol, CO | 32 | 21 |